## Bond strengths, computed (isolated molecules, 298.15 K, ±1.9 kJ/mol)

### OB(O)C1CCCN1

bond,radicals formed,bond dissociation enthalpy (kJ/mol)
B-O,[OH] + O[B]C1CCCN1,614.2
C-B,O[B]O + [CH]1CCCN1,384.1
O-H,[O]B(O)C1CCCN1 + [H],434.8
C-H,OB(O)[C]1CCCN1 + [H],319.3
C-H,OB(O)C1[CH]CCN1 + [H],402.4
C-H,OB(O)C1C[CH]CN1 + [H],406.4
C-H,OB(O)C1CC[CH]N1 + [H],380.1
N-H,OB(O)C1CCC[N]1 + [H],365.1

### OB(O)C1CCCNC1

bond,radicals formed,bond dissociation enthalpy (kJ/mol)
B-O,[OH] + O[B]C1CCCNC1,639.1
C-B,O[B]O + [CH]1CCCNC1,432.2
O-H,[O]B(O)C1CCCNC1 + [H],482.7
C-H,OB(O)[C]1CCCNC1 + [H],393.9
C-H,OB(O)C1[CH]CCNC1 + [H],407.2
C-H,OB(O)C1C[CH]CNC1 + [H],429.4
C-H,OB(O)C1CC[CH]NC1 + [H],403.7
N-H,OB(O)C1CCC[N]C1 + [H],404.5
C-H,OB(O)C1[CH]NCCC1 + [H],390.6

### OB(O)C1CCCS1

bond,radicals formed,bond dissociation enthalpy (kJ/mol)
B-O,[OH] + O[B]C1CCCS1,624.7
C-B,O[B]O + [CH]1CCCS1,401.4
O-H,[O]B(O)C1CCCS1 + [H],472.2
C-H,OB(O)[C]1CCCS1 + [H],348.3
C-H,OB(O)C1[CH]CCS1 + [H],408.8
C-H,OB(O)C1C[CH]CS1 + [H],414.5
C-H,OB(O)C1CC[CH]S1 + [H],385.1

### OB(O)C1CCNCC1

bond,radicals formed,bond dissociation enthalpy (kJ/mol)
B-O,[OH] + O[B]C1CCNCC1,622.0
C-B,O[B]O + [CH]1CCNCC1,418.6
O-H,[O]B(O)C1CCNCC1 + [H],474.1
C-H,OB(O)[C]1CCNCC1 + [H],379.2
C-H,OB(O)C1[CH]CNCC1 + [H],416.2
C-H,OB(O)C1C[CH]NCC1 + [H],383.7
N-H,OB(O)C1CC[N]CC1 + [H],398.3

### OB(O)C1CCOC1

bond,radicals formed,bond dissociation enthalpy (kJ/mol)
B-O,[OH] + O[B]C1CCOC1,632.8
C-B,O[B]O + [CH]1CCOC1,424.5
O-H,[O]B(O)C1CCOC1 + [H],489.4
C-H,OB(O)[C]1CCOC1 + [H],383.9
C-H,OB(O)C1[CH]COC1 + [H],404.4
C-H,OB(O)C1C[CH]OC1 + [H],394.1
C-H,OB(O)C1[CH]OCC1 + [H],391.1